Bond strengths, calculated (isolated molecules, 298.15 K, ±2 kJ/mol):

FCCCCl:

bond,radicals formed,bond dissociation enthalpy (kJ/mol)
C-F,[F] (fluorine atom) + [CH2]CCCl,475
C-C,[CH2]F + [CH2]CCl,385
C-C,[CH2]CF + [CH2]Cl,376
C-Cl,[CH2]CCF + [Cl] (chlorine atom),356
C-H,F[CH]CCCl + [H] (hydrogen atom),419
C-H,FC[CH]CCl + [H] (hydrogen atom),418
C-H,FCC[CH]Cl + [H] (hydrogen atom),411

N#CCNc1cccc(S)c1:

bond,radicals formed,bond dissociation enthalpy (kJ/mol)
C-C,[C]#N + [CH2]Nc1cccc(S)c1,454
C-N,[CH2]C#N + [NH]c1cccc(S)c1,266
C-N,N#CC[NH] + Sc1c[c]ccc1,424
C-S,N#CCNc1c[c]ccc1 + [SH] (sulfanyl radical),367
C-H,N#C[CH]Nc1cccc(S)c1 + [H] (hydrogen atom),342
N-H,N#CC[N]c1cccc(S)c1 + [H] (hydrogen atom),374
C-H,N#CCNc1[c]ccc(S)c1 + [H] (hydrogen atom),473
C-H,N#CCNc1c[c]cc(S)c1 + [H] (hydrogen atom),472
C-H,N#CCNc1cc[c]c(S)c1 + [H] (hydrogen atom),477
S-H,N#CCNc1cccc([S])c1 + [H] (hydrogen atom),337
C-H,N#CCNc1[c]c(S)ccc1 + [H] (hydrogen atom),473

CC(=O)CC(=O)CO:

bond,radicals formed,bond dissociation enthalpy (kJ/mol)
C-C,[CH3] (methyl radical) + O=[C]CC(=O)CO,359
C-C,C[C]=O (acetyl radical) + [CH2]C(=O)CO,320
C-C,[CH2]C(C)=O + O=[C]CO,333
C-C,CC(=O)C[C]=O + [CH2]O,346
C-O,[CH2]C(=O)CC(C)=O + [OH] (hydroxyl radical),374
C-H,[CH2]C(=O)CC(=O)CO + [H] (hydrogen atom),403
C-H,CC(=O)[CH]C(=O)CO + [H] (hydrogen atom),383
C-H,CC(=O)CC(=O)[CH]O + [H] (hydrogen atom),335
O-H,CC(=O)CC(=O)C[O] + [H] (hydrogen atom),445

CC(C)(C)Oc1nnnn1C(F)(F)F:

bond,radicals formed,bond dissociation enthalpy (kJ/mol)
C-C,[CH3] (methyl radical) + C[C](C)Oc1nnnn1C(F)(F)F,381
C-O,C[C](C)C (tert-butyl radical) + [O]c1nnnn1C(F)(F)F,316
C-O,CC(C)(C)[O] + FC(F)(F)n1[c]nnn1,481
C-N,CC(C)(C)OC1=NN=N[N]1 + F[C](F)F,368
C-F,CC(C)(C)Oc1nnnn1[C](F)F + [F] (fluorine atom),522
C-H,[CH2]C(C)(C)Oc1nnnn1C(F)(F)F + [H] (hydrogen atom),430

O=C1CCCC1c1cccs1:

bond,radicals formed,bond dissociation enthalpy (kJ/mol)
C-C,O=C1[CH]CCC1 + [c]1cccs1,413
C-H,O=C1[CH]CCC1c1cccs1 + [H] (hydrogen atom),383
C-H,O=C1C[CH]CC1c1cccs1 + [H] (hydrogen atom),413
C-H,O=C1CC[CH]C1c1cccs1 + [H] (hydrogen atom),412
C-H,O=C1CCC[C]1c1cccs1 + [H] (hydrogen atom),315
C-H,O=C1CCCC1c1[c]ccs1 + [H] (hydrogen atom),484
C-H,O=C1CCCC1c1c[c]cs1 + [H] (hydrogen atom),483
C-H,O=C1CCCC1c1cc[c]s1 + [H] (hydrogen atom),492

C=COCC(=C)C1CCC1:

bond,radicals formed,bond dissociation enthalpy (kJ/mol)
C-O,[CH]=C (vinyl radical) + C=C(C[O])C1CCC1,422
C-O,C=C[O] + [CH2]C(=C)C1CCC1,220
C-C,[CH2]OC=C + C=[C]C1CCC1,404
C-C,C=[C]COC=C + [CH]1CCC1,426
C-H,[CH]=COCC(=C)C1CCC1 + [H] (hydrogen atom),478
C-H,C=[C]OCC(=C)C1CCC1 + [H] (hydrogen atom),463
C-H,C=CO[CH]C(=C)C1CCC1 + [H] (hydrogen atom),356
C-H,[CH]=C(COC=C)C1CCC1 + [H] (hydrogen atom),469
C-H,C=COCC(=C)[C]1CCC1 + [H] (hydrogen atom),358
C-H,C=COCC(=C)C1[CH]CC1 + [H] (hydrogen atom),423
C-H,C=COCC(=C)C1C[CH]C1 + [H] (hydrogen atom),421